Proton affinities of N#CCC1C=CC(CC#N)C=C1, computed (gas phase, 298.15 K, ±0.5 kcal/mol):

ion formed,atom,proton affinity (kcal/mol)
N#CCC1C=CC(CC#[NH+])C=C1,N,206.4